Computed enthalpies of isomers (gas phase, 298.15 K)

**C7H13NO (±0.8 kJ/mol)**

isomer	relative enthalpy (kJ/mol)
CN(C)/C=C(\O)C1CC1	0.0
CN(C)/C=C(/O)C1CC1	14.7

**C12H20N4S (±3 kJ/mol)**

isomer	relative enthalpy (kJ/mol)
c1ncn(CS[C@@H]2CCC[C@@H]3CCNC[C@H]32)n1	0.0
CC[C@@H](Nc1ccsn1)[C@]12CCN[C@H]1NCC2	23.2
c1snnc1CN[C@@]12CCCC[C@H]1CNCC2	71.9
C[C@@]12NCC[C@@H]1CCC[C@@H]2CSc1c[nH]nn1	72.9

**C8H11N (±0.8 kJ/mol)**

isomer	relative enthalpy (kJ/mol)
C=CCN/C=C\C#CC	0.0
C=CCN/C=C/C#CC	9.2

**C11H10F5NO (±3 kJ/mol)**

isomer	relative enthalpy (kJ/mol)
N=C(Cc1ccc(C(F)(F)F)cc1)OCC(F)F	0.0
N=C(CC(F)F)OCc1ccc(C(F)(F)F)cc1	1.8

**C13H16F3N3OS (±1.3 kJ/mol)**

isomer	relative enthalpy (kJ/mol)
CN[C@@H]1C[C@@H](C#CSC)c2[nH]ncc2[C@@H](OC(F)(F)F)C1	0.0
CN[C@H]1C[C@@H](C#CSC)c2[nH]ncc2[C@H](OC(F)(F)F)C1	1.9
CN[C@@H]1C[C@@H](C#CSC)c2[nH]ncc2[C@H](OC(F)(F)F)C1	7.6
CN[C@@H]1C[C@H](C#CSC)c2[nH]ncc2[C@H](OC(F)(F)F)C1	8.1

**C2H5BClF (±1 kJ/mol)**

isomer	relative enthalpy (kJ/mol)
FBCCCl	0.0
FCCBCl	68.5
FCBCCl	198.9